Relaxed molecules: calculated positions (Å); atoms in the order of the SMILES, hydrogens last

**CC(=O)NCC(=O)c1ccc(F)cc1**

24
CC(=O)NCC(=O)c1ccc(F)cc1
C 0.093 -3.455 -3.206
C -0.271 -2.873 -1.864
O -0.872 -3.510 -1.014
N 0.112 -1.590 -1.651
C -0.178 -0.941 -0.408
C 0.357 0.473 -0.440
O 0.930 0.892 -1.428
C 0.163 1.323 0.762
C 0.648 2.632 0.734
C 0.491 3.467 1.829
C -0.156 2.967 2.948
F -0.311 3.767 4.010
C -0.650 1.677 3.012
C -0.485 0.853 1.905
H 0.732 -4.320 -3.045
H 0.602 -2.745 -3.853
H -0.817 -3.799 -3.691
H 0.609 -1.052 -2.340
H 0.270 -1.483 0.430
H -1.255 -0.922 -0.219
H 1.145 2.980 -0.160
H 0.855 4.483 1.831
H -1.147 1.336 3.907
H -0.867 -0.157 1.947

Double bonds: C2=O3, C6=O7
Aromatic bonds: C8:C9, C8:C14, C9:C10, C10:C11, C11:C13, C13:C14

Angles: C1–C2–O3 123°, C1–C2–N4 116°, O3–C2–N4 122°, C2–N4–C5 121°, N4–C5–C6 109°, C5–C6–O7 120°, C5–C6–C8 118°, O7–C6–C8 121°, C6–C8–C9 118°, C6–C8–C14 122°, C9–C8–C14 120°, C8–C9–C10 121°, C9–C10–C11 118°, C10–C11–F12 119°, C10–C11–C13 123°, F12–C11–C13 119°, C11–C13–C14 118°, C8–C14–C13 121°

**O[C@@H]1CC[C@@H](C2CC2)C1**

23
O[C@@H]1CC[C@@H](C2CC2)C1
O 0.732 2.652 0.528
C 1.464 1.633 -0.156
C 0.898 1.378 -1.564
C -0.089 0.199 -1.419
C -0.181 -0.087 0.088
C -0.548 -1.504 0.417
C -1.993 -1.914 0.442
C -1.211 -1.817 1.727
C 1.197 0.340 0.592
H 0.793 3.457 0.012
H 2.524 1.896 -0.177
H 1.702 1.134 -2.258
H 0.414 2.279 -1.938
H -1.064 0.404 -1.858
H 0.309 -0.685 -1.921
H -0.926 0.581 0.532
H 0.149 -2.247 0.047
H -2.256 -2.896 0.083
H -2.727 -1.146 0.248
H -0.950 -2.736 2.229
H -1.428 -0.986 2.381
H 1.251 0.473 1.671
H 1.938 -0.408 0.297

Angles: O1–C2–C3 112°, O1–C2–C9 106°, C3–C2–C9 104°, C2–C3–C4 106°, C3–C4–C5 106°, C4–C5–C6 114°, C4–C5–C9 103°, C6–C5–C9 114°, C5–C6–C7 120°, C5–C6–C8 120°, C7–C6–C8 60°, C6–C7–C8 60°, C6–C8–C7 60°, C2–C9–C5 104°

C5 [C@@H]: H16, C6, C9 clockwise seen from C4